**Calculated reaction enthalpies from bond strengths (gas phase, 298.15 K, bond dissociation enthalpies in kJ/mol, ±3 kJ/mol)**

Fc1ncc(Cc2ccccc2)cn1 + hydrogen sulfide, S → Fc1ncc(S)cn1 + toluene, Cc1ccccc1: ΔH 25.4 kJ/mol
  broken: C-C in Fc1ncc(Cc2ccccc2)cn1 393.1, S-H in hydrogen sulfide, S 380.5
  formed: C-S in Fc1ncc(S)cn1 373.5, C-H in toluene, Cc1ccccc1 374.7